Computed positions (Å), relaxed molecules. Atoms in no particular order

atom x y z
H1 -1.800 -0.216 -0.571
H2 -1.300 -2.059 -2.070
C3 0.175 2.351 0.641
S4 0.843 -0.989 -2.061
C5 -0.926 -0.070 1.454
H6 -1.780 2.163 -0.195
C7 -0.272 -2.397 -2.186
C8 0.554 0.192 1.772
O9 2.214 -1.543 -1.987
C10 0.373 -0.514 -0.430
H11 -1.187 -1.107 1.665
H12 -0.485 1.888 -1.339
H13 0.001 -3.110 -1.411
H14 -0.129 -2.828 -3.174
C15 -0.924 0.183 -0.060
H16 0.366 3.408 0.501
H17 -1.596 0.596 1.996
C18 -0.798 1.697 -0.308
C19 0.802 1.679 1.610
H20 0.871 -0.169 2.747
H21 1.513 2.175 2.256
C22 1.227 -0.505 0.599
H23 2.258 -0.822 0.552

Bonds of each atom but hydrogen, with their lengths:
C3: H16 1.083, C18 1.508, C19 1.336
S4: C7 1.800, O9 1.481, C10 1.763
C5: C8 1.536, H11 1.090, C15 1.535, H17 1.089
C7: H2 1.088, S4 1.800, H13 1.088, H14 1.087
C8: C5 1.536, C19 1.516, H20 1.087, C22 1.521
O9: S4 1.481
C10: S4 1.763, C15 1.518, C22 1.337
C15: H1 1.090, C5 1.535, C10 1.518, C18 1.539
C18: C3 1.508, H6 1.093, H12 1.094, C15 1.539
C19: C3 1.336, C8 1.516, H21 1.081
C22: C8 1.521, C10 1.337, H23 1.080

Double bonds: C3=C19, S4=O9, C10=C22

SMILES: C[S@](=O)C1=C[C@H]2C=CC[C@@H]1C2

Atoms in the order of the SMILES: C7, S4, O9, C10, C22, C8, C19, C3, C18, C15, C5


atom x y z
H1 0.706 -0.955 2.375
C2 -0.182 -1.447 1.986
C3 0.626 2.168 -1.739
H4 -1.868 4.223 -0.825
C5 0.491 -0.856 -0.154
O6 -0.539 -0.944 0.715
H7 1.624 1.986 -2.110
H8 -0.867 -0.860 -1.787
H9 0.818 -0.508 -2.204
H10 0.590 4.384 -1.733
O11 0.514 -3.375 3.118
H12 0.643 -4.328 3.030
O13 -0.124 -3.642 0.979
O14 1.620 -1.148 0.128
C15 0.065 -2.937 1.928
C16 -0.239 1.158 -1.416
H17 -1.025 -1.254 2.644
C18 0.027 -0.317 -1.484
C19 -1.210 3.404 -1.061
C20 0.069 3.460 -1.535
S21 -1.737 1.789 -0.857

Bonds of each atom but hydrogen, with their lengths:
C2: H1 1.087, O6 1.413, C15 1.511, H17 1.087
C3: H7 1.080, C16 1.368, C20 1.422
C5: O6 1.350, O14 1.200, C18 1.508
O6: C2 1.413, C5 1.350
O11: H12 0.966, C15 1.345
O13: C15 1.197
O14: C5 1.200
C15: C2 1.511, O11 1.345, O13 1.197
C16: C3 1.368, C18 1.500, S21 1.719
C18: C5 1.508, H8 1.089, H9 1.087, C16 1.500
C19: H4 1.077, C20 1.365, S21 1.711
C20: C3 1.422, H10 1.079, C19 1.365
S21: C16 1.719, C19 1.711

Double bonds: C5=O14, O13=C15
Aromatic bonds: C3:C16, C3:C20, C16:S21, C19:C20, C19:S21

SMILES: O=C(O)COC(=O)Cc1cccs1

Atoms in the order of the SMILES: O13, C15, O11, C2, O6, C5, O14, C18, C16, C3, C20, C19, S21


atom x y z
C1 0.236 -0.079 2.027
H2 0.880 -1.577 -0.089
H3 -1.110 0.170 3.628
C4 -0.611 -0.518 -1.112
O5 2.001 -0.385 -2.493
C6 -1.679 -0.458 -1.666
H7 -3.690 0.159 -1.762
H8 -1.107 1.508 2.354
C9 1.855 -0.175 -1.329
H10 2.675 1.515 1.179
C11 0.673 -0.558 -0.435
C12 2.346 0.556 0.789
H13 -3.355 -1.392 -2.533
C14 -0.708 0.567 2.707
H15 0.615 -1.026 2.399
O16 2.786 0.460 -0.573
H17 0.377 1.363 0.471
C18 0.826 0.408 0.749
H19 -2.854 0.107 -3.316
H20 2.808 -0.248 1.365
C21 -2.963 -0.393 -2.355

Bonds of each atom but hydrogen, with their lengths:
C1: C14 1.331, H15 1.086, C18 1.489
C4: C6 1.205, C11 1.452
O5: C9 1.192
C6: C4 1.205, C21 1.459
C9: O5 1.192, C11 1.531, O16 1.357
C11: H2 1.096, C4 1.452, C9 1.531, C18 1.536
C12: H10 1.086, O16 1.435, C18 1.528, H20 1.092
C14: C1 1.331, H3 1.080, H8 1.081
O16: C9 1.357, C12 1.435
C18: C1 1.489, C11 1.536, C12 1.528, H17 1.091
C21: C6 1.459, H7 1.089, H13 1.088, H19 1.089

Double bonds: C1=C14, O5=C9
Triple bond: C4#C6

SMILES: C=C[C@H]1COC(=O)[C@@H]1C#CC

Atoms in the order of the SMILES: C14, C1, C18, C12, O16, C9, O5, C11, C4, C6, C21


atom x y z
H1 -2.605 -0.004 1.864
H2 2.696 0.060 -0.329
C3 0.740 0.575 -0.343
C4 -0.910 -0.806 1.087
H5 0.463 -1.588 -0.408
H6 2.356 1.323 -1.304
H7 0.589 1.397 0.348
C8 -0.022 -0.671 -0.110
N9 -0.442 0.284 -1.151
N10 -1.929 0.085 1.128
N11 2.014 0.430 -0.978
H12 -0.124 -0.060 -2.051
O13 -0.683 -1.630 1.952
H14 -2.141 0.606 0.295

Bonds of each atom but hydrogen, with their lengths:
C3: H7 1.084, C8 1.479, N9 1.461, N11 1.431
C4: C8 1.497, N10 1.354, O13 1.216
C8: C3 1.479, C4 1.497, H5 1.079, N9 1.474
N9: C3 1.461, C8 1.474, H12 1.015
N10: H1 1.003, C4 1.354, H14 1.005
N11: H2 1.012, C3 1.431, H6 1.010
O13: C4 1.216

Double bond: C4=O13

SMILES: NC(=O)[C@H]1N[C@@H]1N

Atoms in the order of the SMILES: N10, C4, O13, C8, N9, C3, N11